## Geometry, computed (gas phase, Å, at the energy minimum)

### NC(=O)c1c(S)c(O)nn1/C=N\O, C5H6N4O3S

Rotational constants (GHz): 0.946, 0.603, 0.370

19
NC(=O)c1c(S)c(O)nn1/C=N\O
H 0.320 -2.552 -2.409
H -2.588 0.688 1.610
H 2.588 -0.891 -1.416
H -3.236 -0.864 -1.247
N -1.255 1.484 2.733
C 0.570 0.075 -0.156
O 2.360 1.160 0.975
O -2.558 1.139 2.474
C 2.011 0.372 0.114
N -0.430 0.484 0.682
C -0.326 1.178 1.911
H 3.860 -0.088 -0.529
O -2.390 -1.054 -1.665
C -1.420 -0.528 -0.911
C -0.047 -0.591 -1.211
N 2.888 -0.307 -0.653
N -1.652 0.099 0.221
H 0.679 1.474 2.153
S 0.630 -1.276 -2.676

### OC=C=CC(F)(F)F, C4H3F3O

Rotational constants (GHz): 4.729, 1.000, 0.982

11
OC=C=CC(F)(F)F
H 2.350 1.161 -0.512
C 0.729 -0.005 0.097
H 1.085 1.507 1.991
F -1.691 -1.381 -1.795
C -1.513 -0.658 -0.682
F -2.494 -1.002 0.164
C 1.625 0.936 0.255
H -0.007 -1.970 0.203
O 1.770 1.728 1.354
F -1.683 0.621 -0.998
C -0.170 -0.937 -0.076